Conformers of CC(=O)CC(=O)/C=C\[C@H](O)C(C)(C)C, computed (isolated molecules, atoms numbered as in the SMILES, hydrogens last, ±0.4 kJ/mol):

{"conformer": "1", "shape": "C1-C2-C4-C5 -85°; C2-C4-C5-O6 97°; C4-C5-C7-C8 -160°; C7-C8-C9-O10 -74°; C8-C9-O10-H23 71°; hydrogen bond O10-H···O6 1.99 Å", "relative_energy_kj_per_mol": 0.00}
{"conformer": "2", "shape": "C1-C2-C4-C5 -75°; C2-C4-C5-O6 3°; C4-C5-C7-C8 -161°; C7-C8-C9-O10 -73°; C8-C9-O10-H23 71°; hydrogen bond O10-H···O6 2.00 Å", "relative_energy_kj_per_mol": 3.71}
{"conformer": "3", "shape": "C1-C2-C4-C5 174°; C2-C4-C5-O6 -106°; C4-C5-C7-C8 -158°; C7-C8-C9-O10 -75°; C8-C9-O10-H23 71°; hydrogen bond O10-H···O6 2.00 Å", "relative_energy_kj_per_mol": 4.66}
{"conformer": "4", "shape": "C1-C2-C4-C5 84°; C2-C4-C5-O6 -101°; C4-C5-C7-C8 169°; C7-C8-C9-O10 -134°; C8-C9-O10-H23 69°", "relative_energy_kj_per_mol": 5.92}